Calculated conformers (isolated molecules, atoms numbered as in the SMILES, hydrogens last, machine-learned potential, ±0.1 kcal/mol)

COP(=O)(OC)Oc1ccc(NC(C)=O)cc1:

| conformer | shape | energy above the lowest (kcal/mol) |
| --- | --- | --- |
| 1 | C1-O2-P3-O4 44°; O2-P3-O5-C6 -88°; O2-P3-O7-C8 -179°; P3-O7-C8-C9 136°; C10-C11-N12-C13 5° | 0.00 |
| 2 | C1-O2-P3-O4 -46°; O2-P3-O5-C6 -56°; O2-P3-O7-C8 175°; P3-O7-C8-C9 33°; C10-C11-N12-C13 -178° | 0.34 |
| 3 | C1-O2-P3-O4 -178°; O2-P3-O5-C6 174°; O2-P3-O7-C8 -68°; P3-O7-C8-C9 -30°; C10-C11-N12-C13 180° | 0.34 |
| 4 | C1-O2-P3-O4 33°; O2-P3-O5-C6 -54°; O2-P3-O7-C8 -67°; P3-O7-C8-C9 125°; C10-C11-N12-C13 0° | 0.52 |
| 5 | C1-O2-P3-O4 -26°; O2-P3-O5-C6 83°; O2-P3-O7-C8 -58°; P3-O7-C8-C9 -59°; C10-C11-N12-C13 8° | 0.79 |

C[P@](C[Si](C)(C)C)[C@H]1CCc2ccoc2C1:

| conformer | shape | energy above the lowest (kcal/mol) |
| --- | --- | --- |
| 1 | C1-P2-C3-Si4 90°; P2-C3-Si4-C5 -174°; C1-P2-C8-C9 177° | 0.00 |
| 2 | C1-P2-C3-Si4 90°; P2-C3-Si4-C5 -173°; C1-P2-C8-C9 60° | 0.61 |
| 3 | C1-P2-C3-Si4 175°; P2-C3-Si4-C5 171°; C1-P2-C8-C9 -63° | 0.72 |
| 4 | C1-P2-C3-Si4 90°; P2-C3-Si4-C5 -172°; C1-P2-C8-C9 -70° | 0.73 |
| 5 | C1-P2-C3-Si4 178°; P2-C3-Si4-C5 68°; C1-P2-C8-C9 -66° | 0.79 |

C[P@](C[Si](C)(C)C)[C@@H]1CCc2ccoc2C1:

| conformer | shape | energy above the lowest (kcal/mol) |
| --- | --- | --- |
| 1 | C1-P2-C3-Si4 88°; P2-C3-Si4-C5 -173°; C1-P2-C8-C9 -72° | 0.00 |
| 2 | C1-P2-C3-Si4 90°; P2-C3-Si4-C5 67°; C1-P2-C8-C9 175° | 0.37 |
| 3 | C1-P2-C3-Si4 90°; P2-C3-Si4-C5 65°; C1-P2-C8-C9 43° | 0.55 |
| 4 | C1-P2-C3-Si4 -178°; P2-C3-Si4-C5 -50°; C1-P2-C8-C9 47° | 0.80 |
| 5 | C1-P2-C3-Si4 170°; P2-C3-Si4-C5 176°; C1-P2-C8-C9 41° | 0.80 |

Cc1cc(S[C@H]2CCCC[C@]3([N+](=O)[O-])C[C@H]23)cnc1Cl:

| conformer | shape | energy above the lowest (kcal/mol) |
| --- | --- | --- |
| 1 | C3-C4-S5-C6 -81°; C4-S5-C6-C7 178°; C10-C11-N12-O13 -1° | 0.00 |
| 2 | C3-C4-S5-C6 -90°; C4-S5-C6-C7 -59°; C10-C11-N12-O13 -2° | 0.40 |
| 3 | C3-C4-S5-C6 -113°; C4-S5-C6-C7 63°; C10-C11-N12-O13 -2° | 0.65 |
| 4 | C3-C4-S5-C6 -170°; C4-S5-C6-C7 68°; C10-C11-N12-O13 -2° | 0.92 |
| 5 | C3-C4-S5-C6 -79°; C4-S5-C6-C7 169°; C10-C11-N12-O13 -171° | 2.37 |

Cc1cc(S[C@H]2CCCC[C@]3([N+](=O)[O-])C[C@@H]23)cnc1Cl:

| conformer | shape | energy above the lowest (kcal/mol) |
| --- | --- | --- |
| 1 | C3-C4-S5-C6 -103°; C4-S5-C6-C7 90°; C10-C11-N12-O13 -15° | 0.00 |
| 2 | C3-C4-S5-C6 129°; C4-S5-C6-C7 -175°; C10-C11-N12-O13 26° | 0.09 |
| 3 | C3-C4-S5-C6 75°; C4-S5-C6-C7 92°; C10-C11-N12-O13 167° | 0.11 |
| 4 | C3-C4-S5-C6 -67°; C4-S5-C6-C7 175°; C10-C11-N12-O13 29° | 0.70 |
| 5 | C3-C4-S5-C6 134°; C4-S5-C6-C7 174°; C10-C11-N12-O13 22° | 2.08 |

Cc1cc(S[C@H]2CCCC[C@@]3([N+](=O)[O-])C[C@H]23)cnc1Cl:

| conformer | shape | energy above the lowest (kcal/mol) |
| --- | --- | --- |
| 1 | C3-C4-S5-C6 -58°; C4-S5-C6-C7 -179°; C10-C11-N12-O13 -177° | 0.00 |
| 2 | C3-C4-S5-C6 -88°; C4-S5-C6-C7 -59°; C10-C11-N12-O13 -169° | 0.88 |
| 3 | C3-C4-S5-C6 126°; C4-S5-C6-C7 -177°; C10-C11-N12-O13 -176° | 1.04 |
| 4 | C3-C4-S5-C6 70°; C4-S5-C6-C7 65°; C10-C11-N12-O13 -176° | 1.50 |
| 5 | C3-C4-S5-C6 -112°; C4-S5-C6-C7 64°; C10-C11-N12-O13 5° | 2.03 |